Heats of reaction, computed (gas phase, 298.15 K, from a machine-learned potential, ±2 kJ/mol):

reaction: ΔH (kJ/mol)
CC(Cl)CCF + hydrogen chloride (Cl) = CCCCF + chlorine (ClCl): 134
propane (CCC) + CCOC = CCCCOC + methane (C): -11
CCC(Cl)CS(C)=O + hydrogen chloride (Cl) = CCCCS(C)=O + chlorine (ClCl): 128
CCCCc1ccc([N+](=O)[O-])o1 + water (O) = CCCCc1ccco1 + nitric acid (O[N+](=O)[O-]): 113
CC(Cl)CCl + hydrogen chloride (Cl) = CCCCl + chlorine (ClCl): 128
propane (CCC) + fluoromethane (CF) = CCCF + methane (C): -26